Bonds broken and formed, computed (gas phase, 298.15 K, bond dissociation enthalpies in kcal/mol, ±0.5 kcal/mol):

CC(C)(C)CC(=O)Cl + O (water) → CO (methanol) + CC(C)CC(=O)Cl
Broken: C-C in CC(C)(C)CC(=O)Cl 86.4, O-H in O (water) 118.6
Formed: C-O in CO (methanol) 91.8, C-H in CC(C)CC(=O)Cl 96.6
ΔH = 205.0 - 188.4 = 16.6 kcal/mol